Calculated enthalpies of isomers (gas phase, 298.15 K)

C2H6N2S (±0.15 kcal/mol)

isomer	enthalpy above the lowest of these (kcal/mol)
CS/C=N/N	1.5
CS/C=N\N	0.0

C13H22N2O2 (±0.3 kcal/mol)

isomer	enthalpy above the lowest of these (kcal/mol)
CN([C@@H]1CC[C@H](C(N)=O)O1)[C@@H]1C[C@@H]2CCC[C@@H]21	0.0
CN([C@@H]1CC[C@@H](C(N)=O)O1)[C@@H]1C[C@@H]2CCC[C@H]21	18.6
CN([C@@H]1CC[C@@H](C(N)=O)O1)[C@H]1C[C@@H]2CCC[C@H]21	22.7
CN([C@@H]1CC[C@@H](C(N)=O)O1)[C@@H]1C[C@H]2CCC[C@H]21	1.2

C5H6N2S2 (±0.4 kcal/mol)

isomer	enthalpy above the lowest of these (kcal/mol)
CSc1ccnc(S)n1	0.0
CSc1nccc(S)n1	0.6
CSc1cnc(S)nc1	6.5
CSc1ncc(S)cn1	5.6
CSc1cnc(S)cn1	8.2

C11H23N3O (±0.2 kcal/mol)

isomer	enthalpy above the lowest of these (kcal/mol)
CC(C)(C)[C@@]12CCO[C@H]1NCN[C@H]2CN	14.1
CC(C)(C)[C@@]12CCO[C@@H]1NCN[C@@H]2CN	2.2
CC(C)(C)[C@@]12CCO[C@H]1NCN[C@@H]2CN	15.8
CC(C)(C)[C@@]12CCO[C@@H]1NCN[C@H]2CN	0.0

C10H18Si (±0.2 kcal/mol)

isomer	enthalpy above the lowest of these (kcal/mol)
C=CC/C=C\C=C/[Si](C)(C)C	3.4
C=CC/C=C/C=C/[Si](C)(C)C	0.0
C=CC/C=C/C=C\[Si](C)(C)C	1.6
C=CC/C=C\C=C\[Si](C)(C)C	1.3

C10H12O2S (±0.2 kcal/mol)

isomer	enthalpy above the lowest of these (kcal/mol)
CS(=O)(=O)/C=C/Cc1ccccc1	0.0
CS(=O)(=O)/C=C\Cc1ccccc1	2.6

C11H12N2OS (±0.2 kcal/mol)

isomer	enthalpy above the lowest of these (kcal/mol)
N#C[C@@H]1c2cc(SCO)ccc2[C@@H]1CN	0.2
N#C[C@@H]1c2cc(SCO)ccc2[C@H]1CN	0.0

C7H12ClNO (±0.2 kcal/mol)

isomer	enthalpy above the lowest of these (kcal/mol)
NC(=O)[C@@H]1CCC[C@H](Cl)C1	0.6
NC(=O)[C@@H]1CCC[C@@H](Cl)C1	0.0